**Computed conformers (isolated molecules, atoms numbered as in the SMILES, hydrogens last, ±0.1 kcal/mol)**

**C=C[C@H](OC/C=C/C(N)=O)c1ccc(OC)cc1**

conformer: shape | energy above the lowest (kcal/mol)
- 1: C1-C2-C3-O4 -123°; C2-C3-O4-C5 171°; C3-O4-C5-C6 -179°; O4-C5-C6-C7 0°; C6-C7-C8-N9 179° | 0.00
- 2: C1-C2-C3-O4 5°; C2-C3-O4-C5 91°; C3-O4-C5-C6 82°; O4-C5-C6-C7 5°; C6-C7-C8-N9 179° | 0.18
- 3: C1-C2-C3-O4 -121°; C2-C3-O4-C5 74°; C3-O4-C5-C6 -177°; O4-C5-C6-C7 3°; C6-C7-C8-N9 180° | 0.27
- 4: C1-C2-C3-O4 -123°; C2-C3-O4-C5 158°; C3-O4-C5-C6 71°; O4-C5-C6-C7 -128°; C6-C7-C8-N9 -25° | 0.60
- 5: C1-C2-C3-O4 -122°; C2-C3-O4-C5 65°; C3-O4-C5-C6 65°; O4-C5-C6-C7 -128°; C6-C7-C8-N9 -179° | 1.33

**C=C[C@H](OC/C=C/C(N)=O)c1ccccc1**

- 1: C1-C2-C3-O4 134°; C2-C3-O4-C5 168°; C3-O4-C5-C6 -180°; O4-C5-C6-C7 0°; C6-C7-C8-N9 -180° | 0.00
- 2: C1-C2-C3-O4 -119°; C2-C3-O4-C5 81°; C3-O4-C5-C6 81°; O4-C5-C6-C7 5°; C6-C7-C8-N9 179° | 0.24
- 3: C1-C2-C3-O4 -124°; C2-C3-O4-C5 163°; C3-O4-C5-C6 -82°; O4-C5-C6-C7 -6°; C6-C7-C8-N9 178° | 0.44
- 4: C1-C2-C3-O4 132°; C2-C3-O4-C5 164°; C3-O4-C5-C6 -83°; O4-C5-C6-C7 -7°; C6-C7-C8-N9 179° | 0.72
- 5: C1-C2-C3-O4 132°; C2-C3-O4-C5 151°; C3-O4-C5-C6 66°; O4-C5-C6-C7 -127°; C6-C7-C8-N9 -28° | 0.75

**C=C[C@H](OC/C=C\C(N)=O)c1ccccc1**

- 1: C1-C2-C3-O4 0°; C2-C3-O4-C5 169°; C3-O4-C5-C6 179°; O4-C5-C6-C7 174°; C6-C7-C8-N9 -179° | 0.00
- 2: C1-C2-C3-O4 5°; C2-C3-O4-C5 178°; C3-O4-C5-C6 -59°; O4-C5-C6-C7 -72°; C6-C7-C8-N9 29°; hydrogen bond N9-H···O4 1.96 Å | 0.15
- 3: C1-C2-C3-O4 1°; C2-C3-O4-C5 175°; C3-O4-C5-C6 92°; O4-C5-C6-C7 -141°; C6-C7-C8-N9 169° | 0.20
- 4: C1-C2-C3-O4 -1°; C2-C3-O4-C5 159°; C3-O4-C5-C6 -177°; O4-C5-C6-C7 -86°; C6-C7-C8-N9 38°; hydrogen bond N9-H···O4 2.14 Å | 0.23
- 5: C1-C2-C3-O4 -126°; C2-C3-O4-C5 169°; C3-O4-C5-C6 -179°; O4-C5-C6-C7 -178°; C6-C7-C8-N9 179° | 0.45

**C=C[C@H](OC/C=C\C(N)=O)c1cccs1**

- 1: C1-C2-C3-O4 3°; C2-C3-O4-C5 177°; C3-O4-C5-C6 94°; O4-C5-C6-C7 -140°; C6-C7-C8-N9 170° | 0.00
- 2: C1-C2-C3-O4 1°; C2-C3-O4-C5 171°; C3-O4-C5-C6 -180°; O4-C5-C6-C7 178°; C6-C7-C8-N9 180° | 0.11
- 3: C1-C2-C3-O4 -122°; C2-C3-O4-C5 169°; C3-O4-C5-C6 176°; O4-C5-C6-C7 80°; C6-C7-C8-N9 -33°; hydrogen bond N9-H···O4 2.03 Å | 0.74
- 4: C1-C2-C3-O4 0°; C2-C3-O4-C5 156°; C3-O4-C5-C6 -86°; O4-C5-C6-C7 119°; C6-C7-C8-N9 170° | 0.87
- 5: C1-C2-C3-O4 -125°; C2-C3-O4-C5 159°; C3-O4-C5-C6 -87°; O4-C5-C6-C7 118°; C6-C7-C8-N9 162° | 1.64

**C=C[C@H](OC/C=C/C)[S@](C)=O**

- 1: C1-C2-C3-O4 -4°; C2-C3-O4-C5 152°; C3-O4-C5-C6 179°; O4-C5-C6-C7 -122°; C2-C3-S9-C10 57° | 0.00
- 2: C1-C2-C3-O4 2°; C2-C3-O4-C5 93°; C3-O4-C5-C6 80°; O4-C5-C6-C7 9°; C2-C3-S9-C10 64° | 0.43
- 3: C1-C2-C3-O4 2°; C2-C3-O4-C5 92°; C3-O4-C5-C6 -176°; O4-C5-C6-C7 124°; C2-C3-S9-C10 64° | 0.46
- 4: C1-C2-C3-O4 -157°; C2-C3-O4-C5 77°; C3-O4-C5-C6 69°; O4-C5-C6-C7 -117°; C2-C3-S9-C10 56° | 0.57
- 5: C1-C2-C3-O4 -6°; C2-C3-O4-C5 146°; C3-O4-C5-C6 -80°; O4-C5-C6-C7 -116°; C2-C3-S9-C10 58° | 0.75

**C=C[C@H](OC/C=C\C)[S@](C)=O**

- 1: C1-C2-C3-O4 13°; C2-C3-O4-C5 154°; C3-O4-C5-C6 -67°; O4-C5-C6-C7 115°; C2-C3-S9-C10 -61° | 0.00
- 2: C1-C2-C3-O4 -134°; C2-C3-O4-C5 154°; C3-O4-C5-C6 -66°; O4-C5-C6-C7 114°; C2-C3-S9-C10 -70° | 0.06
- 3: C1-C2-C3-O4 2°; C2-C3-O4-C5 91°; C3-O4-C5-C6 70°; O4-C5-C6-C7 -114°; C2-C3-S9-C10 64° | 0.22
- 4: C1-C2-C3-O4 13°; C2-C3-O4-C5 149°; C3-O4-C5-C6 173°; O4-C5-C6-C7 -108°; C2-C3-S9-C10 -64° | 1.26
- 5: C1-C2-C3-O4 -134°; C2-C3-O4-C5 151°; C3-O4-C5-C6 175°; O4-C5-C6-C7 -108°; C2-C3-S9-C10 -74° | 1.34